Heats of reaction, calculated (gas phase, 298.15 K, from a machine-learned potential, ±0.03 eV)

reaction: heat of reaction (eV), Gibbs energy of reaction (eV)
- CCC1COCCC1O + ClCl → CCC1(Cl)COCCC1O + Cl: -1.469, -1.405
- CCC1COCCC1O → CCC1COCCC1=O + [H][H]: 0.634, 0.259
- CCC1COCCC1O + ClCl → CCC1COCCC1(O)Cl + Cl: -1.532, -1.488
- CCC1COCCC1O → CCC1=CCCOC1 + O: 0.407, -0.086
- CCC1COCS1 + C → CC + CC1COCS1: 0.134, 0.096
- CCC1COCS1 + ClCl → ClCCC1COCS1 + Cl: -1.267, -1.241
- CCC1COCS1 + ClCl → CCC1(Cl)COCS1 + Cl: -1.274, -1.242
- CCC1COCS1 + OO → CCC1COCS1=O + O: -2.217, -2.167
- CCC1NCCCO1 + ClCl → CCC1NC(Cl)CCO1 + Cl: -1.478, -1.455
- CCC1NCCCO1 + ClCl → CCC1NCC(Cl)CO1 + Cl: -1.362, -1.343
- CCC1NCCCO1 + C → CC + CC1NCCCO1: 0.110, 0.077
- CCC1OCCCC1F + ClCl → FC1CCCOC1CCCl + Cl: -1.265, -1.235
- CCC1OCCCC1F + C → CC + CC1OCCCC1F: 0.146, 0.115
- CCC1OCCCC1F + ClCl → CCC1OCCC(Cl)C1F + Cl: -1.285, -1.263
- CCC1OCCCC1N + ClCl → CCC1OC(Cl)CCC1N + Cl: -1.367, -1.348
- CCC1OCCCC1N + ClCl → CC(Cl)C1OCCCC1N + Cl: -1.326, -1.287
- CCC1OCCCC1N + C → CC + CC1OCCCC1N: 0.108, 0.074
- CCC1OCCCO1 + C → CC + CC1OCCCO1: 0.109, 0.075
- CCC1OCCCO1 + ClCl → CC(Cl)C1OCCCO1 + Cl: -1.273, -1.242
- CCC1OCCCO1 + ClCl → CCC1OCCC(Cl)O1 + Cl: -1.456, -1.430